Computed conformers (gas phase, atoms numbered as in the SMILES, hydrogens last, ±0.4 kJ/mol)

NC(O)(O)Cc1ccc(C(F)(F)F)cc1

conformer	shape	ΔE (kJ/mol)
1	H16-N1-C2-O3 -173°; N1-C2-O3-H18 -52°; N1-C2-O4-H19 33°; N1-C2-C5-C6 53°; C2-C5-C6-C7 77°	0.00
2	H16-N1-C2-O3 -169°; N1-C2-O3-H18 180°; N1-C2-O4-H19 48°; N1-C2-C5-C6 -174°; C2-C5-C6-C7 -81°	1.43
3	H16-N1-C2-O3 -41°; N1-C2-O3-H18 -66°; N1-C2-O4-H19 -176°; N1-C2-C5-C6 172°; C2-C5-C6-C7 84°	4.69
4	H16-N1-C2-O3 -179°; N1-C2-O3-H18 -44°; N1-C2-O4-H19 44°; N1-C2-C5-C6 180°; C2-C5-C6-C7 90°	5.34
5	H16-N1-C2-O3 72°; N1-C2-O3-H18 33°; N1-C2-O4-H19 136°; N1-C2-C5-C6 58°; C2-C5-C6-C7 76°	5.48

CC(C)(C)COC(=O)CC#N

conformer	shape	ΔE (kJ/mol)
1	C1-C2-C5-O6 -61°; C2-C5-O6-C7 179°; C5-O6-C7-O8 1°; O6-C7-C9-C10 15°	0.00
2	C1-C2-C5-O6 178°; C2-C5-O6-C7 105°; C5-O6-C7-O8 5°; O6-C7-C9-C10 51°	0.95
3	C1-C2-C5-O6 61°; C2-C5-O6-C7 -180°; C5-O6-C7-O8 0°; O6-C7-C9-C10 -179°	3.04
4	C1-C2-C5-O6 -59°; C2-C5-O6-C7 -106°; C5-O6-C7-O8 -1°; O6-C7-C9-C10 179°	4.09

CCO[C@@H]1CC[C@@H]2N[C@@](C(=O)OC)(N(CC)C3CCC3)O[C@@H]21

conformer	shape	ΔE (kJ/mol)
1	C1-C2-O3-C4 -178°; C2-O3-C4-C5 -83°; N8-C9-C10-O11 0°; C9-C10-O12-C13 -179°; N8-C9-N14-C15 157°	0.00
2	C1-C2-O3-C4 86°; C2-O3-C4-C5 -158°; N8-C9-C10-O11 -12°; C9-C10-O12-C13 177°; N8-C9-N14-C15 -63°	3.79
3	C1-C2-O3-C4 81°; C2-O3-C4-C5 -153°; N8-C9-C10-O11 9°; C9-C10-O12-C13 -178°; N8-C9-N14-C15 -78°; hydrogen bond N8-H···O11 2.15 Å	10.92
4	C1-C2-O3-C4 -84°; C2-O3-C4-C5 -96°; N8-C9-C10-O11 0°; C9-C10-O12-C13 180°; N8-C9-N14-C15 163°	14.48
5	C1-C2-O3-C4 -175°; C2-O3-C4-C5 -85°; N8-C9-C10-O11 -170°; C9-C10-O12-C13 179°; N8-C9-N14-C15 -78°	14.61

CCO[C@@H]1CC[C@@H]2N[C@@](C(=O)OC)(N(CC)C3CCC3)O[C@H]21

conformer	shape	ΔE (kJ/mol)
1	C1-C2-O3-C4 179°; C2-O3-C4-C5 -178°; N8-C9-C10-O11 -5°; C9-C10-O12-C13 176°; N8-C9-N14-C15 63°; hydrogen bond N8-H···O11 2.10 Å	0.00
2	C1-C2-O3-C4 -180°; C2-O3-C4-C5 -177°; N8-C9-C10-O11 164°; C9-C10-O12-C13 -176°; N8-C9-N14-C15 -54°	0.49
3	C1-C2-O3-C4 176°; C2-O3-C4-C5 177°; N8-C9-C10-O11 -120°; C9-C10-O12-C13 -178°; N8-C9-N14-C15 -171°	1.49
4	C1-C2-O3-C4 63°; C2-O3-C4-C5 168°; N8-C9-C10-O11 -119°; C9-C10-O12-C13 -178°; N8-C9-N14-C15 -170°	5.00

CCO[C@@H]1CC[C@@H]2N[C@](C(=O)OC)(N(CC)C3CCC3)O[C@@H]21

conformer	shape	ΔE (kJ/mol)
1	C1-C2-O3-C4 177°; C2-O3-C4-C5 177°; N8-C9-C10-O11 5°; C9-C10-O12-C13 -177°; N8-C9-N14-C15 49°; hydrogen bond N8-H···O11 2.11 Å	0.00
2	C1-C2-O3-C4 64°; C2-O3-C4-C5 176°; N8-C9-C10-O11 3°; C9-C10-O12-C13 -179°; N8-C9-N14-C15 -165°; hydrogen bond N8-H···O11 2.11 Å	8.38
3	C1-C2-O3-C4 -174°; C2-O3-C4-C5 -69°; N8-C9-C10-O11 113°; C9-C10-O12-C13 178°; N8-C9-N14-C15 -51°	8.68
4	C1-C2-O3-C4 178°; C2-O3-C4-C5 -179°; N8-C9-C10-O11 130°; C9-C10-O12-C13 179°; N8-C9-N14-C15 -54°	12.41
5	C1-C2-O3-C4 -176°; C2-O3-C4-C5 -69°; N8-C9-C10-O11 -31°; C9-C10-O12-C13 179°; N8-C9-N14-C15 -57°	18.14

C=C(C)c1ccc(OC(C)=O)o1

conformer	shape	ΔE (kJ/mol)
1	C1-C2-C4-C5 -180°; C6-C7-O8-C9 1°; C7-O8-C9-C10 179°	0.00
2	C1-C2-C4-C5 -179°; C6-C7-O8-C9 105°; C7-O8-C9-C10 177°	2.30
3	C1-C2-C4-C5 0°; C6-C7-O8-C9 0°; C7-O8-C9-C10 180°	7.66
4	C1-C2-C4-C5 14°; C6-C7-O8-C9 104°; C7-O8-C9-C10 179°	8.88